# Geometry (computed, isolated molecules, Å, at the energy minimum)

## CSC(=C=O)CN(C)C, C6H11NOS

20
C6H11NOS
H -0.4152 2.1127 2.1404
C -0.3456 -0.1199 -1.1778
C -2.4311 0.8978 -0.3058
C 1.5428 -1.5504 -0.9627
H -0.6094 -2.2389 0.4619
S -0.4673 2.5836 -0.2280
H -1.0288 -0.9050 -1.5466
C -0.0149 -1.3875 0.8304
H 1.0206 -2.4030 -1.4244
C 0.3293 2.3046 1.3717
H 0.1978 0.2737 -2.0381
H 0.8659 3.2211 1.6106
H 1.0251 1.4749 1.2912
C -1.1432 1.0010 -0.5779
O -3.5665 0.8256 -0.0739
H 2.0557 -0.9948 -1.7457
H -0.6763 -0.7187 1.3777
N 0.6353 -0.6686 -0.2499
H 2.2877 -1.9413 -0.2720
H 0.7381 -1.7668 1.5188

Rotational constants (GHz): 1.654, 0.997, 0.774

## N#C[C@@H](Cc1ccc(N)cc1)c1ccc(Cl)cc1, C15H13ClN2

31
C15H13ClN2
H 1.2957 -2.8250 0.6782
C -1.7597 0.0783 -0.3711
C 1.3053 -1.8048 1.0431
H 1.8550 -1.8917 -1.6035
H 1.6222 0.8492 4.5747
C 1.3577 0.5486 0.6403
H -1.8846 2.9951 -2.8963
C -0.1736 -1.5993 -3.2438
C 1.3498 0.7884 2.0072
C -2.5279 2.2591 -0.9901
C -2.4979 1.2170 -0.0741
Cl -3.4438 3.6833 -0.6307
H -3.0408 1.2991 0.8556
H 1.2719 -2.4137 3.0996
H 1.6833 -0.1661 -1.8996
C 1.2702 -1.0086 -1.3437
H -0.5790 0.9587 -3.4194
H -0.5985 -2.0848 -1.2732
C -1.1066 1.0314 -2.4770
C -0.1884 -1.2357 -1.8233
C 1.2945 -1.5779 2.4121
C -1.0581 -0.0246 -1.5699
C -1.8400 2.1768 -2.1933
H 1.3732 1.3878 -0.0437
H -1.7193 -0.7308 0.3464
H 1.5973 -0.7889 4.8556
H 1.3631 1.8054 2.3773
N -0.1181 -1.8653 -4.3680
C 1.3344 -0.7490 0.1330
N 1.2462 -0.0380 4.2856
C 1.3166 -0.2739 2.9121

Rotational constants (GHz): 0.433, 0.283, 0.185

## N#Cc1ccc(/N=C/C=C\C2CCC2)cc1, C14H14N2

30
C14H14N2
C 0.8629 -2.3771 0.1296
N -1.1092 -6.3763 3.1366
C 1.3625 0.8651 -1.4769
H 0.2943 3.9751 1.0846
C 0.0040 4.0212 0.0377
C -1.4008 3.3895 -1.4516
C 1.7234 -3.1810 0.8818
H -1.6199 5.4722 -0.5867
H 1.3320 2.8180 -2.1892
C 1.2174 -4.2005 1.6686
N 1.4240 -1.3617 -0.6610
H -1.1701 -2.0496 -0.4811
H 2.7849 -2.9847 0.8429
C -1.0189 -3.6725 0.9117
C -0.6836 -5.5165 2.4872
C -0.1580 -4.4508 1.6860
H 2.1905 0.5984 -2.1204
C -0.5101 -2.6388 0.1400
H 0.0178 -0.0099 0.0221
C -1.4390 4.4351 -0.3177
H -1.0350 3.8289 -2.3799
C -0.2442 2.6781 -0.6991
H -2.2964 2.8089 -1.6600
H -0.6580 1.9529 -0.0002
H -2.0782 -3.8845 0.9132
C 0.8691 2.1149 -1.5026
H 1.8784 -4.8125 2.2647
C 0.8666 -0.2081 -0.6365
H 0.7308 4.6226 -0.5090
H -2.1372 4.1434 0.4652

Rotational constants (GHz): 1.319, 0.174, 0.161

## N#Cc1ccc(/N=C\C=C\C2CCC2)cc1, C14H14N2

30
C14H14N2
C -0.4256 0.8415 -2.5570
C 1.6790 -0.2966 -3.9865
N -1.5052 1.4471 -1.8934
C -1.1380 -1.2717 3.5630
H 0.1797 -1.5185 -4.9184
C -0.3460 -0.3858 2.5653
H -0.0505 -0.1401 -0.1643
H -1.9091 1.0302 1.9699
H 1.2953 0.6502 3.7406
H -2.1096 -0.8259 3.7774
H -1.6952 -0.4786 -3.6665
C -0.1049 -0.8997 4.6470
H -0.4634 -0.7372 5.6597
C 0.8833 1.2873 -2.3556
C -1.0991 0.4189 1.5766
N 3.6377 -1.3763 -5.2955
C 2.7616 -0.8914 -4.7124
C 0.2555 0.3381 3.7996
C -0.6769 -0.1593 -3.4981
H -1.2735 -2.3192 3.3053
H -0.3615 1.1943 4.0739
H 2.9436 1.0647 -2.9113
C 0.3693 -0.7345 -4.1997
H -2.4831 1.8130 -0.1725
C -0.8506 0.4544 0.2593
H 0.4234 -0.9780 2.0682
C -1.6511 1.2836 -0.6326
C 1.9305 0.7230 -3.0665
H 1.0679 2.0805 -1.6447
H 0.7166 -1.6138 4.6691

Rotational constants (GHz): 0.986, 0.202, 0.181